Geometry and vibrations (calculated, isolated molecules, Å, at the energy minimum)

**C=CN1CC[C@H](C(C)(C)C)CC1=O, C11H19NO**

Vibrational wavenumbers, cm⁻¹: 43, 58, 93, 141, 156, 194, 228, 246, 261, 269, 282, 287, 324, 341, 380, 405, 444, 466, 491, 515, 583, 611, 651, 713, 732, 780, 851, 861, 922, 945, 950, 951, 960, 984, 1004, 1026, 1032, 1041, 1076, 1104, 1133, 1148, 1200, 1219, 1247, 1278, 1287, 1291, 1302, 1321, 1336, 1348, 1371, 1385, 1404, 1405, 1409, 1432, 1449, 1463, 1473, 1489, 1492, 1493, 1501, 1515, 1518, 1527, 1532, 1683, 1734, 2987, 3009, 3026, 3029, 3033, 3041, 3048, 3071, 3099, 3101, 3103, 3106, 3111, 3114, 3115, 3128, 3176, 3232, 3268
Zero-point energy: 751 kJ/mol
Entropy at 298.15 K (vibrations below 60 cm^-1 counted as 60): 479.0 J/(mol K)
Rotational constants (GHz): 1.604, 0.458, 0.394

32
C11H19NO
H 0.965 -1.586 -0.802
C -2.736 -0.478 0.943
H -3.581 -1.156 1.073
H -2.570 -0.701 -1.807
H 4.133 3.848 -0.173
C -2.267 -1.573 -1.225
C -1.158 -2.399 0.846
C -0.503 -0.142 -0.147
C 3.300 3.226 0.112
O 2.429 0.169 -2.335
C 0.545 -0.634 -1.138
H -3.103 0.424 0.450
H -3.153 -2.184 -1.047
H -0.767 -2.155 1.834
N 1.976 1.254 -0.392
H -2.382 -0.204 1.936
H -1.989 -3.092 0.983
H 3.585 1.905 -1.516
H 0.549 2.368 0.643
H 0.139 -0.805 -2.131
H 1.824 1.657 1.627
C 3.016 2.155 -0.635
C 0.257 0.285 1.101
H -0.382 -2.923 0.290
C 1.152 1.466 0.789
H 0.865 -0.547 1.463
C 1.725 0.291 -1.349
H -0.411 0.579 1.910
H 2.739 3.511 0.988
H -0.974 0.753 -0.573
H -1.576 -2.161 -1.827
C -1.646 -1.152 0.108

**CC(=O)Nc1sc(OC#N)nc1C(=O)CF, C8H6FN3O3S**

Vibrational wavenumbers, cm⁻¹: 17, 37, 55, 82, 86, 93, 106, 118, 154, 161, 205, 254, 279, 333, 342, 386, 387, 441, 473, 514, 528, 576, 581, 596, 668, 678, 731, 742, 764, 817, 902, 972, 1014, 1018, 1052, 1063, 1116, 1183, 1249, 1264, 1272, 1289, 1391, 1407, 1440, 1468, 1477, 1490, 1500, 1571, 1610, 1728, 1750, 2319, 3059, 3061, 3111, 3136, 3175, 3489
Zero-point energy: 376 kJ/mol
Entropy at 298.15 K (vibrations below 60 cm^-1 counted as 60): 537.1 J/(mol K)
Rotational constants (GHz): 0.528, 0.380, 0.222

22
C8H6FN3O3S
C -0.944 -1.128 -1.939
C -2.598 1.790 0.449
H -2.661 2.224 -0.550
N -1.573 -0.232 -1.284
H 1.179 0.601 1.416
H 3.464 0.694 2.133
F -2.891 2.742 1.383
O -1.451 -1.788 -3.038
C 3.575 -0.358 1.879
N 1.438 -0.118 0.748
H 4.596 -0.565 1.577
H 3.346 -0.952 2.763
C -1.206 1.244 0.678
C 0.471 -0.395 -0.181
O 2.911 -1.613 -0.060
C -2.660 -1.446 -3.388
H -3.324 0.978 0.511
N -3.728 -1.198 -3.760
S 0.657 -1.570 -1.440
C 2.651 -0.762 0.769
C -0.761 0.210 -0.251
O -0.493 1.642 1.585

**COc1ccc2cc(Cc3ccccc3)oc2c1, C16H14O2**

Vibrational wavenumbers, cm⁻¹: 20, 24, 49, 85, 103, 146, 191, 215, 255, 278, 286, 335, 364, 388, 410, 443, 467, 490, 532, 576, 614, 618, 629, 639, 696, 712, 753, 765, 786, 807, 833, 838, 841, 859, 860, 930, 947, 959, 960, 984, 987, 1006, 1020, 1050, 1072, 1100, 1130, 1156, 1172, 1183, 1183, 1197, 1199, 1201, 1228, 1234, 1265, 1304, 1333, 1333, 1362, 1380, 1384, 1470, 1481, 1488, 1488, 1506, 1519, 1533, 1535, 1631, 1634, 1651, 1656, 1672, 3018, 3035, 3074, 3085, 3156, 3172, 3173, 3186, 3192, 3196, 3207, 3211, 3233, 3261
Zero-point energy: 680 kJ/mol
Entropy at 298.15 K (vibrations below 60 cm^-1 counted as 60): 507.5 J/(mol K)
Rotational constants (GHz): 1.503, 0.167, 0.159

32
C16H14O2
C -0.406 -2.638 -1.450
H -0.592 3.272 4.750
C -0.836 4.130 4.121
C -0.327 1.132 1.289
H 1.196 -3.620 -0.418
C 0.494 0.066 -0.521
H -0.771 5.039 4.709
H 1.193 -4.075 -4.678
O 0.096 4.276 3.070
H 2.214 -4.540 -2.471
C -0.972 -2.380 -2.696
C 1.334 2.463 0.190
C 1.129 3.430 1.155
C 0.749 -3.673 -3.778
H -1.852 4.018 3.735
C 0.193 3.243 2.189
C -0.441 -0.698 0.088
C -1.004 -2.045 -0.204
C 1.322 -3.935 -2.538
H 1.042 -0.204 -1.407
H -2.087 -1.958 -0.309
C 0.589 1.279 0.252
H -1.865 -1.771 -2.758
C 0.747 -3.418 -1.382
C -0.562 2.079 2.278
H 1.683 4.357 1.142
C -0.401 -2.894 -3.855
H 2.058 2.626 -0.596
H -0.822 -2.698 0.653
O -0.962 -0.071 1.200
H -1.286 1.899 3.055
H -0.853 -2.688 -4.815